Enthalpies of homolysis (computed, gas phase, 298.15 K, some bonds left out, ±2 kJ/mol)

**O=C(CBr)c1cccc(O)c1**

bond,radicals formed,enthalpy of homolysis (kJ/mol)
C-H,O=C(CBr)c1cc[c]c(O)c1 + [H] (hydrogen atom),478
C-H,O=C(CBr)c1[c]c(O)ccc1 + [H] (hydrogen atom),474
C-H,O=C(CBr)c1c[c]cc(O)c1 + [H] (hydrogen atom),473
C-H,O=C(CBr)c1[c]ccc(O)c1 + [H] (hydrogen atom),473
C-O,O=C(CBr)c1c[c]ccc1 + [OH] (hydroxyl radical),469
C-C,O=[C]CBr + Oc1c[c]ccc1,408
C-H,O=C([CH]Br)c1cccc(O)c1 + [H] (hydrogen atom),384
O-H,[O]c1cccc(C(=O)CBr)c1 + [H] (hydrogen atom),374
C-C,O=[C]c1cccc(O)c1 + [CH2]Br,341
C-Br,[CH2]C(=O)c1cccc(O)c1 + [Br] (bromine atom),261

**CSC1CCCNC1**

bond,radicals formed,enthalpy of homolysis (kJ/mol)
C-H,CSC1C[CH]CNC1 + [H] (hydrogen atom),418
C-H,CSC1[CH]CCNC1 + [H] (hydrogen atom),411
N-H,CSC1CCC[N]C1 + [H] (hydrogen atom),400
C-H,CS[C]1CCCNC1 + [H] (hydrogen atom),392
C-H,[CH2]SC1CCCNC1 + [H] (hydrogen atom),390
C-H,CSC1[CH]NCCC1 + [H] (hydrogen atom),385
C-S,C[S] + [CH]1CCCNC1,309
C-S,[CH3] (methyl radical) + [S]C1CCCNC1,307

**CC#COC(F)(F)F**

bond,radicals formed,enthalpy of homolysis (kJ/mol)
C-F,CC#CO[C](F)F + [F] (fluorine atom),535
C-C,[CH3] (methyl radical) + [C]#COC(F)(F)F,516
C-O,[C]#CC + [O]C(F)(F)F,492
C-H,[CH2]C#COC(F)(F)F + [H] (hydrogen atom),385
C-O,CC#C[O] + F[C](F)F,267

**FC(F)C1=CC1C(F)(F)F**

bond,radicals formed,enthalpy of homolysis (kJ/mol)
C-F,F[C](F)C1C=C1C(F)F + [F] (fluorine atom),528
C-H,FC(F)C1=[C]C1C(F)(F)F + [H] (hydrogen atom),478
C-C,F[CH]F + FC(F)(F)C1[C]=C1,433
C-H,FC(F)C1=C[C]1C(F)(F)F + [H] (hydrogen atom),432
C-F,[F] (fluorine atom) + F[CH]C1=CC1C(F)(F)F,428
C-C,FC(F)C1=C[CH]1 + F[C](F)F,424
C-H,F[C](F)C1=CC1C(F)(F)F + [H] (hydrogen atom),374

**NCCc1cccc(C(=O)O)c1**

bond,radicals formed,enthalpy of homolysis (kJ/mol)
C-H,NCCc1cc[c]c(C(=O)O)c1 + [H] (hydrogen atom),477
C-H,NCCc1[c]c(C(=O)O)ccc1 + [H] (hydrogen atom),475
C-H,NCCc1c[c]cc(C(=O)O)c1 + [H] (hydrogen atom),472
C-H,NCCc1[c]ccc(C(=O)O)c1 + [H] (hydrogen atom),472
C-O,NCCc1cccc([C]=O)c1 + [OH] (hydroxyl radical),458
O-H,NCCc1cccc(C([O])=O)c1 + [H] (hydrogen atom),457
C-C,NCCc1c[c]ccc1 + O=[C]O,447
C-C,[CH2]CN + O=C(O)c1c[c]ccc1,437
N-H,[NH]CCc1cccc(C(=O)O)c1 + [H] (hydrogen atom),419
C-H,N[CH]Cc1cccc(C(=O)O)c1 + [H] (hydrogen atom),385
C-H,NC[CH]c1cccc(C(=O)O)c1 + [H] (hydrogen atom),375
C-N,[NH2] (amino radical) + [CH2]Cc1cccc(C(=O)O)c1,364
C-C,[CH2]N + [CH2]c1cccc(C(=O)O)c1,299

**CC(=O)c1cc(O)cc([N+](=O)[O-])c1**

bond,radicals formed,enthalpy of homolysis (kJ/mol)
C-H,CC(=O)c1cc(O)[c]c([N+](=O)[O-])c1 + [H] (hydrogen atom),489
C-H,CC(=O)c1[c]c([N+](=O)[O-])cc(O)c1 + [H] (hydrogen atom),484
C-H,CC(=O)c1[c]c(O)cc([N+](=O)[O-])c1 + [H] (hydrogen atom),480
C-O,CC(=O)c1c[c]cc([N+](=O)[O-])c1 + [OH] (hydroxyl radical),470
C-C,C[C]=O (acetyl radical) + O=[N+]([O-])c1c[c]cc(O)c1,411
C-H,[CH2]C(=O)c1cc(O)cc([N+](=O)[O-])c1 + [H] (hydrogen atom),404
O-H,CC(=O)c1cc([O])cc([N+](=O)[O-])c1 + [H] (hydrogen atom),383
C-C,[CH3] (methyl radical) + O=[C]c1cc(O)cc([N+](=O)[O-])c1,363
C-N,CC(=O)c1c[c]cc(O)c1 + O=[N+][O-],304